**Reaction thermochemistry (computed, isolated molecules, 298.15 K, ±0.7 kcal/mol)**

reaction                                                     type                                reaction enthalpy (kcal/mol)
CSC1CN(C=O)CCO1 + ClCl → CSC1CN(C=O)C(Cl)CO1 + Cl            chlorination of a saturated carbon  -30.7
CSC1CN(CN)CCO1 + ClCl → NCN1CCOC(SCCl)C1 + Cl                chlorination of a saturated carbon  -26.4
CSC1CN(Cc2ccccc2)CCO1 + ClCl → ClCSC1CN(Cc2ccccc2)CCO1 + Cl  chlorination of a saturated carbon  -27.8